Relaxed molecules, calculated positions (nm). Atoms in the order of the SMILES, hydrogens last

# N#Cc1ccc([C@H](Cl)CCC(F)(F)F)cc1

Positions:
N1 0.0117 0.1522 -0.5849
C2 0.0223 0.1335 -0.4711
C3 0.0351 0.1102 -0.3302
C4 -0.0046 0.2084 -0.2397
C5 0.0082 0.1850 -0.1033
C6 0.0598 0.0645 -0.0566
C7 0.0664 0.0391 0.0915
Cl8 0.2332 -0.0095 0.1386
C9 -0.0331 -0.0673 0.1354
C10 -0.0359 -0.0866 0.2862
C11 -0.1376 -0.1892 0.3277
F12 -0.2618 -0.1546 0.2908
F13 -0.1126 -0.3090 0.2732
F14 -0.1390 -0.2054 0.4603
C15 0.0997 -0.0330 -0.1480
C16 0.0876 -0.0108 -0.2841
H17 -0.0445 0.3019 -0.2759
H18 -0.0223 0.2614 -0.0331
H19 0.0481 0.1322 0.1450
H20 -0.1316 -0.0359 0.1001
H21 -0.0091 -0.1612 0.0856
H22 0.0608 -0.1201 0.3230
H23 -0.0615 0.0063 0.3371
H24 0.1420 -0.1259 -0.1123
H25 0.1187 -0.0861 -0.3551

# CN(C)[C@H](O)/C=C\[S@](C)=O

Positions:
C1 -0.0814 0.1990 -0.0149
N2 -0.0079 0.1344 -0.1228
C3 -0.0865 0.1354 -0.2453
C4 0.0368 0.0007 -0.0903
O5 -0.0643 -0.0931 -0.0631
C6 0.1455 0.0095 0.0141
C7 0.1506 -0.0330 0.1406
S8 0.0219 -0.1028 0.2422
C9 0.0376 -0.2732 0.1870
O10 -0.1117 -0.0549 0.1955
H11 -0.1008 0.3023 -0.0433
H12 -0.0224 0.1987 0.0764
H13 -0.1774 0.1504 0.0062
H14 -0.1810 0.0810 -0.2349
H15 -0.0289 0.0901 -0.3260
H16 -0.1083 0.2385 -0.2725
H17 0.0860 -0.0367 -0.1806
H18 -0.1038 -0.0727 0.0239
H19 0.2347 0.0589 -0.0230
H20 0.2411 -0.0176 0.1983
H21 -0.0354 -0.3309 0.2432
H22 0.0172 -0.2764 0.0802
H23 0.1384 -0.3075 0.2094